Bond lengths and angles, computed (gas phase, atoms numbered as in the SMILES, hydrogens last):

CCOc1ccc([C@H](C(N)=O)[C@@H]2CCCNC2)c(Cl)c1

bond: length (Å)
- C1-C2: 1.514
- C2-O3: 1.424
- O3-C4: 1.356
- C4:C5: 1.398
- C5:C6: 1.380
- C6:C7: 1.402
- C7-C8: 1.512
- C8-C9: 1.526
- C9-N10: 1.361
- C9=O11: 1.216
- C8-C12: 1.531
- C12-C13: 1.528
- C13-C14: 1.525
- C14-C15: 1.519
- C15-N16: 1.456
- N16-C17: 1.456
- C7:C18: 1.388
- C18-Cl19: 1.743
- C18:C20: 1.395
- C20:C4: 1.389
- C17-C12: 1.525

angle: value (degrees)
- C1-C2-O3: 112.2
- C2-O3-C4: 118.5
- O3-C4-C5: 115.7
- O3-C4-C20: 124.8
- C5-C4-C20: 119.4
- C4-C5-C6: 120.1
- C5-C6-C7: 122.1
- C6-C7-C8: 119.8
- C6-C7-C18: 116.4
- C8-C7-C18: 123.8
- C7-C8-C9: 107.4
- C7-C8-C12: 112.6
- C9-C8-C12: 111.6
- C8-C9-N10: 114.4

CS(=O)(=O)c1cccnc1-c1ccc(C#N)cc1

bond: length (Å)
- C1-S2: 1.764
- S2=O3: 1.432
- S2=O4: 1.433
- S2-C5: 1.785
- C5:C6: 1.392
- C6:C7: 1.385
- C7:C8: 1.388
- C8:N9: 1.333
- N9:C10: 1.340
- C10-C11: 1.486
- C11:C12: 1.395
- C12:C13: 1.388
- C13:C14: 1.395
- C14-C15: 1.435
- C15#N16: 1.158
- C14:C17: 1.397
- C17:C18: 1.385
- C10:C5: 1.406
- C18:C11: 1.398

angle: value (degrees)
- C1-S2-O3: 108.6
- C1-S2-O4: 107.5
- C1-S2-C5: 104.6
- O3-S2-O4: 119.4
- O3-S2-C5: 109.5
- O4-S2-C5: 106.3
- S2-C5-C6: 115.2
- S2-C5-C10: 125.6
- C6-C5-C10: 119.2
- C5-C6-C7: 119.1
- C6-C7-C8: 118.0
- C7-C8-N9: 123.6
- C8-N9-C10: 119.0
- N9-C10-C11: 113.8

CC[C@H](C)ONc1ccn[nH]1

bond: length (Å)
- C1-C2: 1.521
- C2-C3: 1.516
- C3-C4: 1.513
- C3-O5: 1.439
- O5-N6: 1.425
- N6-C7: 1.403
- C7:C8: 1.378
- C8:C9: 1.411
- C9:N10: 1.325
- N10:N11: 1.354
- N11:C7: 1.345

angle: value (degrees)
- C1-C2-C3: 113.4
- C2-C3-C4: 112.9
- C2-C3-O5: 105.4
- C4-C3-O5: 110.9
- C3-O5-N6: 109.2
- O5-N6-C7: 109.4
- N6-C7-C8: 130.9
- N6-C7-N11: 121.8
- C8-C7-N11: 107.1
- C7-C8-C9: 103.7
- C8-C9-N10: 112.5
- C9-N10-N11: 103.9
- N10-N11-C7: 112.8